A distorted molecule: calculated positions (Å) and forces (eV/Å, ±0.009); atoms in the order of the SMILES, hydrogens last

C=C(C)CC(=O)/N=C/C=O:

Energy above the relaxed shape: 4.61 eV

{"atoms": ["C", "C", "C", "C", "C", "O", "N", "C", "C", "O", "H", "H", "H", "H", "H", "H", "H", "H", "H"],
 "positions": [[0.83, 1.92, -0.17], [0.41, 0.88, -1.08], [-1.0, 1.09, -1.78], [1.15, -0.44, -1.21], [0.21, -1.36, -0.54], [-0.59, -2.24, -1.11], [0.4, -1.52, 0.93], [-0.44, -1.03, 1.78], [-0.27, -1.22, 3.08], [-0.99, -0.81, 4.04], [1.57, 1.63, 0.35], [0.3, 2.66, -0.22], [-0.61, 0.93, -2.98], [-1.67, 0.39, -1.83], [-1.2, 2.14, -1.83], [2.0, -0.29, -0.6], [1.21, -0.73, -2.19], [-1.37, -0.45, 1.38], [0.67, -1.9, 3.53]],
 "forces": [[-1.36, -10.07, -6.87], [-1.81, 3.59, 2.14], [8.52, 2.67, -4.24], [-2.39, 1.55, 1.97], [-3.07, -5.96, 0.32], [3.54, 4.59, 2.4], [-0.47, 0.71, -1.09], [-2.32, 1.75, -8.52], [1.83, -2.14, 11.22], [1.03, -0.41, -3.06], [5.62, -0.8, 4.05], [-4.9, 7.87, 0.46], [-0.96, 0.48, 2.46], [-4.13, -3.76, 1.0], [-0.91, 0.4, 0.59], [1.28, -0.49, 0.06], [0.77, -0.56, -2.01], [1.61, -0.92, 1.14], [-1.88, 1.5, -1.99]]}